# Interaction energies of CO[SiH2]C1CC1 and thiophene (c1ccsc1), Si···C (computed, isolated molecules, molecules kept rigid in the shapes that they have in contact, zero with the same shapes far apart, ±0.1 kcal/mol)

distance (Å): interaction energy (kcal/mol)
3.18: -2.2
3.38: -4.2
3.58: -4.6
3.78: -4.4
3.98: -3.8
4.28: -3.0
4.58: -2.2
5.08: -1.3
5.58: -0.8
6.58: -0.3
7.58: -0.2
9.58: 0.0